Enthalpies of isomers (computed, isolated molecules, 298.15 K):

**C6H7BrO (±0.8 kJ/mol)**

isomer: ΔH relative to the lowest isomer listed (kJ/mol)
- CC#C/C=C(\O)CBr: 0.0
- CC#C/C=C(/O)CBr: 8.7

**C6H8N2O (±1.7 kJ/mol)**

- CCc1cnc(O)cn1: 0.0
- COc1ccc(N)cn1: 31.9
- Nc1ccnc(CO)c1: 0.1
- NCc1cc(O)ccn1: 14.4
- Nc1cc(CO)ccn1: 2.1
- COc1cc(N)ccn1: 10.1
- COc1ccnc(N)c1: 20.5
- COc1ccc(N)nc1: 40.2

**C12H17NO (±3 kJ/mol)**

- CC(=O)Cc1ncccc1C(C)(C)C: 82.5
- CC(=O)Nc1ccc(C(C)(C)C)cc1: 8.7
- CC(=O)Nc1cc(C)cc(C(C)C)c1: 0.0
- CCc1cc(CC)cc(NC(C)=O)c1: 5.6
- CN(C)c1cccc(OCC2CC2)c1: 244.3
- CC(=O)Nc1cccc(C(C)(C)C)c1: 6.2

**C9H10BNO4 (±1 kJ/mol)**

- O=C(CB(O)O)O/N=C/c1ccccc1: 0.0
- O=C(CB(O)O)O/N=C\c1ccccc1: 13.0

**C12H16O2 (±3 kJ/mol)**

- O[C@@H](Oc1ccccc1)C1CCCC1: 59.0
- c1ccc(OC[C@@H]2CCCOC2)cc1: 108.5
- CC[C@@H](C)c1cccc(C(=O)OC)c1: 0.0
- CO[C@@H]1CC[C@H]1Oc1ccccc1C: 179.2
- CC(=O)Oc1ccccc1C(C)(C)C: 6.6
- COC(=O)c1ccccc1C(C)(C)C: 28.7

**C12H19NO3Si (±3 kJ/mol)**

- COc1ccc(N[C@@H](C(=O)O)[Si](C)(C)C)cc1: 27.0
- C[Si](C)(C)COC(=O)OCc1ccc(N)cc1: 0.0
- C[Si](C)(C)[C@@H](CO)Cc1ccc([N+](=O)[O-])cc1: 289.3
- COc1cc([Si](C)(C)[C@@H](C=O)OC)c(C)cn1: 158.3